**Bond lengths and angles (computed, gas phase, atoms numbered as in the SMILES, hydrogens last)**

O=C(O)[C@@H]1CCC[C@H]2CCC[C@@H]21

bond: length (Å)
- O1=C2: 1.205
- C2-O3: 1.353
- C2-C4: 1.508
- C4-C5: 1.545
- C5-C6: 1.528
- C6-C7: 1.530
- C7-C8: 1.517
- C8-C9: 1.524
- C9-C10: 1.548
- C10-C11: 1.550
- C11-C12: 1.527
- C12-C4: 1.523
- C12-C8: 1.528

angle: value (degrees)
- O1-C2-O3: 121.6
- O1-C2-C4: 127.5
- O3-C2-C4: 110.9
- C2-C4-C5: 109.0
- C2-C4-C12: 114.5
- C5-C4-C12: 108.7
- C4-C5-C6: 112.8
- C5-C6-C7: 111.7
- C6-C7-C8: 109.5
- C7-C8-C9: 118.2
- C7-C8-C12: 111.3
- C9-C8-C12: 101.5
- C8-C9-C10: 104.3
- C9-C10-C11: 106.0

O=C(O)[C@@H]1CCC[C@@H]2CCS[C@@H]21

bond: length (Å)
- O1=C2: 1.202
- C2-O3: 1.352
- C2-C4: 1.510
- C4-C5: 1.520
- C5-C6: 1.523
- C6-C7: 1.523
- C7-C8: 1.528
- C8-C9: 1.525
- C9-C10: 1.530
- C10-S11: 1.825
- S11-C12: 1.832
- C12-C4: 1.534
- C12-C8: 1.531

angle: value (degrees)
- O1-C2-O3: 122.5
- O1-C2-C4: 125.9
- O3-C2-C4: 111.6
- C2-C4-C5: 111.7
- C2-C4-C12: 111.2
- C5-C4-C12: 113.2
- C4-C5-C6: 110.0
- C5-C6-C7: 110.4
- C6-C7-C8: 112.2
- C7-C8-C9: 111.9
- C7-C8-C12: 112.7
- C9-C8-C12: 104.5
- C8-C9-C10: 107.2
- C9-C10-S11: 106.4